Enthalpies of isomers of C12H23N2OP, computed (isolated molecules, 298.15 K, from a machine-learned potential, ±0.3 kcal/mol)

isomer,relative enthalpy (kcal/mol)
CP(C)[C@@]12[C@@H](N)[C@H]3COC[C@]31C[C@]2(C)CN,0.0
CP(C)[C@@]12[C@@H](N)[C@H]3COC[C@]31C[C@@]2(C)CN,0.9
CP(C)[C@@]12[C@@H](N)[C@@H]3COC[C@]31C[C@@]2(C)CN,20.4
CP(C)[C@@]12[C@@H](N)[C@@H]3COC[C@@]31C[C@]2(C)CN,60.7